Effects of one substituent, computed (isolated molecules, 298.15 K, ±0.6 kcal/mol)

Bond dissociation enthalpy:

| substituent | molecule | product | bond dissociation enthalpy (kcal/mol) |
| --- | --- | --- | --- |
| ethyl | CCCC(C)CCO | [CH2]C(CCC)CCO + [H] | 101.1 |
| hydroxymethyl | CC(CCO)CCO | [CH2]C(CCO)CCO + [H] | 101.2 |
| H | CC(C)CCO | [CH2]C(C)CCO + [H] | 101.3 |
| hydroxy | CC(CO)CCO | [CH2]C(CO)CCO + [H] | 101.4 |
| cyclopropyl | CC(CCO)CC1CC1 | [CH2]C(CCO)CC1CC1 + [H] | 101.5 |
| tert-butyl | CC(CCO)CC(C)(C)C | [CH2]C(CCO)CC(C)(C)C + [H] | 101.6 |
| amino | CC(CN)CCO | [CH2]C(CN)CCO + [H] | 101.6 |
| methoxy | COCC(C)CCO | [CH2]C(CCO)COC + [H] | 101.7 |
| carbamoyl | CC(CCO)CC(N)=O | [CH2]C(CCO)CC(N)=O + [H] | 101.8 |
| formyl | CC(CC=O)CCO | [CH2]C(CC=O)CCO + [H] | 101.8 |
| methoxycarbonyl | COC(=O)CC(C)CCO | [CH2]C(CCO)CC(=O)OC + [H] | 101.9 |
| trifluoromethyl | CC(CCO)CC(F)(F)F | [CH2]C(CCO)CC(F)(F)F + [H] | 102.1 |
| acetamido | CC(=O)NCC(C)CCO | [CH2]C(CCO)CNC(C)=O + [H] | 102.2 |
| carboxy | CC(CCO)CC(=O)O | [CH2]C(CCO)CC(=O)O + [H] | 102.3 |
| acetoxy | CC(=O)OCC(C)CCO | [CH2]C(CCO)COC(C)=O + [H] | 102.3 |
| chloro | CC(CCl)CCO | [CH2]C(CCl)CCO + [H] | 102.3 |
| ethynyl | C#CCC(C)CCO | C#CCC([CH2])CCO + [H] | 102.4 |
| methylsulfonyl | CC(CCO)CS(C)(=O)=O | [CH2]C(CCO)CS(C)(=O)=O + [H] | 103.0 |
| acetyl | CC(=O)CC(C)CCO | [CH2]C(CCO)CC(C)=O + [H] | 103.0 |
| aminomethyl | CC(CCN)CCO | [CH2]C(CCN)CCO + [H] | 103.3 |

Deprotonation enthalpy:

| substituent | molecule | product | deprotonation enthalpy (kcal/mol) |
| --- | --- | --- | --- |
| cyano | CC(=O)OCOC(=O)C(O)C#N | CC(=O)OCOC(=O)C([O-])C#N | 345.8 |
| acetamido | CC(=O)NC(O)C(=O)OCOC(C)=O | CC(=O)NC([O-])C(=O)OCOC(C)=O | 349.1 |
| hydroxy | CC(=O)OCOC(=O)C(O)O | CC(=O)OCOC(=O)C([O-])O | 349.3 |
| carbamoyl | CC(=O)OCOC(=O)C(O)C(N)=O | CC(=O)OCOC(=O)C([O-])C(N)=O | 350.1 |
| trifluoromethyl | CC(=O)OCOC(=O)C(O)C(F)(F)F | CC(=O)OCOC(=O)C([O-])C(F)(F)F | 350.8 |
| formyl | CC(=O)OCOC(=O)C(O)C=O | CC(=O)OCOC(=O)C([O-])C=O | 354.1 |
| hydroxymethyl | CC(=O)OCOC(=O)C(O)CO | CC(=O)OCOC(=O)C([O-])CO | 355.4 |
| acetyl | CC(=O)OCOC(=O)C(O)C(C)=O | CC(=O)OCOC(=O)C([O-])C(C)=O | 355.5 |
| ethynyl | C#CC(O)C(=O)OCOC(C)=O | C#CC([O-])C(=O)OCOC(C)=O | 358.8 |
| amino | CC(=O)OCOC(=O)C(N)O | CC(=O)OCOC(=O)C(N)[O-] | 359.0 |
| phenyl | CC(=O)OCOC(=O)C(O)c1ccccc1 | CC(=O)OCOC(=O)C([O-])c1ccccc1 | 359.7 |
| benzyl | CC(=O)OCOC(=O)C(O)Cc1ccccc1 | CC(=O)OCOC(=O)C([O-])Cc1ccccc1 | 359.8 |
| aminomethyl | CC(=O)OCOC(=O)C(O)CN | CC(=O)OCOC(=O)C([O-])CN | 361.5 |
| vinyl | C=CC(O)C(=O)OCOC(C)=O | C=CC([O-])C(=O)OCOC(C)=O | 362.2 |
| methyl | CC(=O)OCOC(=O)C(C)O | CC(=O)OCOC(=O)C(C)[O-] | 362.7 |
| tert-butyl | CC(=O)OCOC(=O)C(O)C(C)(C)C | CC(=O)OCOC(=O)C([O-])C(C)(C)C | 363.3 |
| H | CC(=O)OCOC(=O)CO | CC(=O)OCOC(=O)C[O-] | 363.5 |
| cyclopropyl | CC(=O)OCOC(=O)C(O)C1CC1 | CC(=O)OCOC(=O)C([O-])C1CC1 | 363.5 |
| ethyl | CCC(O)C(=O)OCOC(C)=O | CCC([O-])C(=O)OCOC(C)=O | 364.8 |
| isopropyl | CC(=O)OCOC(=O)C(O)C(C)C | CC(=O)OCOC(=O)C([O-])C(C)C | 364.8 |

Hydrogenation of the C=C bond with [H][H]:

| substituent | molecule | product | reaction enthalpy (kcal/mol) |
| --- | --- | --- | --- |
| trifluoromethoxy | C=CC(OC(=O)CC(F)F)OC(F)(F)F | CCC(OC(=O)CC(F)F)OC(F)(F)F | -33.7 |
| fluoro | C=CC(F)OC(=O)CC(F)F | CCC(F)OC(=O)CC(F)F | -33.3 |
| trifluoromethyl | C=CC(OC(=O)CC(F)F)C(F)(F)F | CCC(OC(=O)CC(F)F)C(F)(F)F | -33.1 |
| chloromethyl | C=CC(CCl)OC(=O)CC(F)F | CCC(CCl)OC(=O)CC(F)F | -32.1 |
| H | C=CCOC(=O)CC(F)F | CCCOC(=O)CC(F)F | -31.9 |
| amino | C=CC(N)OC(=O)CC(F)F | CCC(N)OC(=O)CC(F)F | -31.0 |
| trimethylsilyl | C=CC(OC(=O)CC(F)F)[Si](C)(C)C | CCC(OC(=O)CC(F)F)[Si](C)(C)C | -30.1 |